## Bond dissociation enthalpy by substituent (calculated, gas phase, 298.15 K, machine-learned potential, ±0.03 eV)

substituent	molecule	product	bond dissociation enthalpy (eV)
amino	Nc1ccc2cccc(C(F)(F)F)c2c1	Nc1ccc2cc[c]c(C(F)(F)F)c2c1 + [H]	4.928
ethyl	CCc1ccc2cccc(C(F)(F)F)c2c1	CCc1ccc2cc[c]c(C(F)(F)F)c2c1 + [H]	4.935
fluoro	Fc1ccc2cccc(C(F)(F)F)c2c1	Fc1ccc2cc[c]c(C(F)(F)F)c2c1 + [H]	4.943
carboxy	O=C(O)c1ccc2cccc(C(F)(F)F)c2c1	O=C(O)c1ccc2cc[c]c(C(F)(F)F)c2c1 + [H]	4.948
formyl	O=Cc1ccc2cccc(C(F)(F)F)c2c1	O=Cc1ccc2cc[c]c(C(F)(F)F)c2c1 + [H]	4.951